Bond strengths of CC(C)c1cccc(S(C)(=O)=O)n1 (computed, isolated molecules, 298.15 K, machine-learned potential, ±2 kJ/mol)

| bond | radicals formed | bond dissociation enthalpy (kJ/mol) |
| --- | --- | --- |
| C-H | CC(C)c1cc[c]c(S(C)(=O)=O)n1 + [H] | 486.0 |
| C-H | CC(C)c1[c]ccc(S(C)(=O)=O)n1 + [H] | 474.6 |
| C-H | CC(C)c1c[c]cc(S(C)(=O)=O)n1 + [H] | 469.9 |
| C-H | [CH2]S(=O)(=O)c1cccc(C(C)C)n1 + [H] | 438.2 |
| C-H | [CH2]C(C)c1cccc(S(C)(=O)=O)n1 + [H] | 428.2 |
| C-C | C[CH]C + CS(=O)(=O)c1ccc[c]n1 | 418.2 |
| C-H | C[C](C)c1cccc(S(C)(=O)=O)n1 + [H] | 361.5 |
| C-C | [CH3] + C[CH]c1cccc(S(C)(=O)=O)n1 | 323.8 |
| C-S | CC(C)c1ccc[c]n1 + C[S](=O)=O | 320.9 |
| C-S | CC(C)c1cccc([S](=O)=O)n1 + [CH3] | 304.3 |